Conformers of N#C[C@@H](C[C@@H]1CO1)C1CCC1, calculated (gas phase, atoms numbered as in the SMILES, hydrogens last, from a machine-learned potential, ±0.004 eV):

conformer: shape, ΔE (eV)
1: C2-C3-C4-C5 64°; C3-C4-C5-C6 151°; C2-C3-C8-C9 67°, 0.000
2: C2-C3-C4-C5 -174°; C3-C4-C5-C6 134°; C2-C3-C8-C9 -58°, 0.018
3: C2-C3-C4-C5 -59°; C3-C4-C5-C6 -91°; C2-C3-C8-C9 -55°, 0.031
4: C2-C3-C4-C5 -61°; C3-C4-C5-C6 -90°; C2-C3-C8-C9 170°, 0.037
5: C2-C3-C4-C5 63°; C3-C4-C5-C6 -91°; C2-C3-C8-C9 174°, 0.046